Computed bond dissociation enthalpies (isolated molecules, 298.15 K, some bonds left out, machine-learned potential, ±3 kJ/mol)

CC(=O)c1cc2cccc(C(C)(C)C)c2[nH]1:

bond: radicals formed | bond dissociation enthalpy (kJ/mol)
C-C: methyl radical, [CH3] + CC(C)(C)c1cccc2cc([C]=O)[nH]c12 | 368
C-C: acetyl radical, C[C]=O + CC(C)(C)c1cccc2c[c][nH]c12 | 458
C-C: CC(=O)c1cc2ccc[c]c2[nH]1 + tert-butyl radical, C[C](C)C | 415
C-C: C[C](C)c1cccc2cc(C(C)=O)[nH]c12 + methyl radical, [CH3] | 314
C-H: [CH2]C(=O)c1cc2cccc(C(C)(C)C)c2[nH]1 + hydrogen atom, [H] | 402
C-H: CC(=O)c1[c]c2cccc(C(C)(C)C)c2[nH]1 + hydrogen atom, [H] | 501
C-H: CC(=O)c1cc2[c]ccc(C(C)(C)C)c2[nH]1 + hydrogen atom, [H] | 475
C-H: CC(=O)c1cc2c[c]cc(C(C)(C)C)c2[nH]1 + hydrogen atom, [H] | 473
C-H: CC(=O)c1cc2cc[c]c(C(C)(C)C)c2[nH]1 + hydrogen atom, [H] | 465
C-H: [CH2]C(C)(C)c1cccc2cc(C(C)=O)[nH]c12 + hydrogen atom, [H] | 421
N-H: CC(=O)C1=Cc2cccc(C(C)(C)C)c2[N]1 + hydrogen atom, [H] | 391

CC(=O)c1cc2cccc(C(C)=O)c2[nH]1:

C-C: methyl radical, [CH3] + CC(=O)c1cccc2cc([C]=O)[nH]c12 | 365
C-C: acetyl radical, C[C]=O + CC(=O)c1cccc2c[c][nH]c12 | 449
C-C: CC(=O)c1cc2ccc[c]c2[nH]1 + acetyl radical, C[C]=O | 431
C-C: CC(=O)c1cc2cccc([C]=O)c2[nH]1 + methyl radical, [CH3] | 361
C-H: [CH2]C(=O)c1cc2cccc(C(C)=O)c2[nH]1 + hydrogen atom, [H] | 402
C-H: CC(=O)c1[c]c2cccc(C(C)=O)c2[nH]1 + hydrogen atom, [H] | 501
C-H: CC(=O)c1cc2[c]ccc(C(C)=O)c2[nH]1 + hydrogen atom, [H] | 473
C-H: CC(=O)c1cc2c[c]cc(C(C)=O)c2[nH]1 + hydrogen atom, [H] | 475
C-H: CC(=O)c1cc2cc[c]c(C(C)=O)c2[nH]1 + hydrogen atom, [H] | 470
C-H: [CH2]C(=O)c1cccc2cc(C(C)=O)[nH]c12 + hydrogen atom, [H] | 405
N-H: CC(=O)C1=Cc2cccc(C(C)=O)c2[N]1 + hydrogen atom, [H] | 417

CC(=O)c1cc2cccc(C(N)=O)c2[nH]1:

C-C: methyl radical, [CH3] + NC(=O)c1cccc2cc([C]=O)[nH]c12 | 365
C-C: acetyl radical, C[C]=O + NC(=O)c1cccc2c[c][nH]c12 | 448
C-C: CC(=O)c1cc2ccc[c]c2[nH]1 + N[C]=O | 441
C-N: CC(=O)c1cc2cccc([C]=O)c2[nH]1 + amino radical, [NH2] | 414
C-H: [CH2]C(=O)c1cc2cccc(C(N)=O)c2[nH]1 + hydrogen atom, [H] | 402
C-H: CC(=O)c1[c]c2cccc(C(N)=O)c2[nH]1 + hydrogen atom, [H] | 501
C-H: CC(=O)c1cc2[c]ccc(C(N)=O)c2[nH]1 + hydrogen atom, [H] | 474
C-H: CC(=O)c1cc2c[c]cc(C(N)=O)c2[nH]1 + hydrogen atom, [H] | 474
C-H: CC(=O)c1cc2cc[c]c(C(N)=O)c2[nH]1 + hydrogen atom, [H] | 465
N-H: CC(=O)c1cc2cccc(C([NH])=O)c2[nH]1 + hydrogen atom, [H] | 463
N-H: CC(=O)C1=Cc2cccc(C(N)=O)c2[N]1 + hydrogen atom, [H] | 396

CC(=O)c1cc2cccc(C)c2[nH]1:

C-C: methyl radical, [CH3] + Cc1cccc2cc([C]=O)[nH]c12 | 371
C-C: acetyl radical, C[C]=O + Cc1cccc2c[c][nH]c12 | 457
C-C: CC(=O)c1cc2ccc[c]c2[nH]1 + methyl radical, [CH3] | 441
C-H: [CH2]C(=O)c1cc2cccc(C)c2[nH]1 + hydrogen atom, [H] | 402
C-H: CC(=O)c1cc2[c]ccc(C)c2[nH]1 + hydrogen atom, [H] | 475
C-H: CC(=O)c1cc2cc[c]c(C)c2[nH]1 + hydrogen atom, [H] | 473
C-H: [CH2]c1cccc2cc(C(C)=O)[nH]c12 + hydrogen atom, [H] | 372
N-H: CC(=O)C1=Cc2cccc(C)c2[N]1 + hydrogen atom, [H] | 395